Conformers of O=C(O)CCCCC(F)(F)F, calculated (gas phase, atoms numbered as in the SMILES, hydrogens last, ±0.004 eV)

conformer: shape | ΔE (eV)
- 1: O1-C2-O3-H12 -1°; O1-C2-C4-C5 -11°; C2-C4-C5-C6 -71°; C4-C5-C6-C7 179°; C5-C6-C7-C8 178° | 0.000
- 2: O1-C2-O3-H12 -1°; O1-C2-C4-C5 -16°; C2-C4-C5-C6 -67°; C4-C5-C6-C7 -64°; C5-C6-C7-C8 -175° | 0.038
- 3: O1-C2-O3-H12 0°; O1-C2-C4-C5 -123°; C2-C4-C5-C6 60°; C4-C5-C6-C7 180°; C5-C6-C7-C8 -179° | 0.044
- 4: O1-C2-O3-H12 -1°; O1-C2-C4-C5 -13°; C2-C4-C5-C6 -65°; C4-C5-C6-C7 -56°; C5-C6-C7-C8 -62° | 0.046
- 5: O1-C2-O3-H12 -1°; O1-C2-C4-C5 94°; C2-C4-C5-C6 -179°; C4-C5-C6-C7 180°; C5-C6-C7-C8 180° | 0.052